Isomers (computed, gas phase, 298.15 K)

**C11H18N2O2S (±0.03 eV)**

isomer: relative enthalpy (eV)
- CC(=O)O[C@H]1NCN[C@H]1/C=C/[C@H]1CCCS1: 0.000
- CCCNS(=O)(=O)c1cccc(N(C)C)c1: 0.203
- O[C@H]1CC[C@H]2CNC[C@]21/N=C/[C@H]1CCOS1: 1.195

**C4H8FNO (±0.007 eV)**

- N[C@H](F)C[C@@H]1CO1: 0.010
- N[C@H](F)C[C@H]1CO1: 0.000

**C8H10N2O2 (±0.02 eV)**

- N#C[C@H]1CCC(=O)[C@H](C(N)=O)C1: 0.077
- CC(=O)N[C@H]1CC[C@H](C#N)C1=O: 0.456
- N[C@H](Nc1ccccc1)C(=O)O: 0.217
- C[C@H](Nc1ccncc1)C(=O)O: 0.193
- Nc1ccc([C@H](N)C(=O)O)cc1: 0.000

**C8H10N2O2 (±0.01 eV)**

- C=C[C@H](C#CC)N/C=C/[N+](=O)[O-]: 0.111
- C=C[C@H](C#CC)N/C=C\[N+](=O)[O-]: 0.000

**C11H14ClNO2S (±0.03 eV)**

- COC(=O)[C@H]1CC[C@H](Cc2cnsc2Cl)C1: 0.122
- CO/C(Cc1ccc(Cl)cc1)=N/C[S@](C)=O: 1.286
- CN[C@H](Cl)OC(=O)c1cccc(C)c1SC: 0.000

**C15H13Cl (±0.011 eV)**

- Clc1ccc([C@H]2C[C@H]2c2ccccc2)cc1: 0.045
- Clc1ccc([C@H]2C[C@@H]2c2ccccc2)cc1: 0.000